# Effects of one substituent (calculated, gas phase, 298.15 K, from a machine-learned potential, ±0.5 kcal/mol)

## Bond dissociation enthalpy

substituent: molecule; product; bond dissociation enthalpy (kcal/mol)
vinyl: C=CCCCCC#N; [CH2]C=C + [CH2]CCC#N; 75.2
dimethylamino: CN(C)CCCCC#N; [CH2]N(C)C + [CH2]CCC#N; 82.3
mercapto: N#CCCCCS; [CH2]CCC#N + [CH2]S; 83.6
acetamido: CC(=O)NCCCCC#N; [CH2]NC(C)=O + [CH2]CCC#N; 85.0
carboxy: N#CCCCCC(=O)O; [CH2]CCC#N + [CH2]C(=O)O; 86.1
cyclopropyl: N#CCCCCC1CC1; [CH2]CCC#N + [CH2]C1CC1; 86.8
methoxycarbonyl: COC(=O)CCCCC#N; [CH2]C(=O)OC + [CH2]CCC#N; 86.9
methyl: CCCCCC#N; [CH2]C + [CH2]CCC#N; 89.0
tert-butyl: CC(C)(C)CCCCC#N; [CH2]C(C)(C)C + [CH2]CCC#N; 89.4
ethyl: CCCCCCC#N; [CH2]CC + [CH2]CCC#N; 89.4
aminomethyl: N#CCCCCCN; [CH2]CCC#N + [CH2]CN; 89.6
hydroxymethyl: N#CCCCCCO; [CH2]CCC#N + [CH2]CO; 89.9
H: CCCCC#N; [CH3] + [CH2]CCC#N; 90.0
carboxymethyl: N#CCCCCCC(=O)O; [CH2]CCC#N + [CH2]CC(=O)O; 90.1
2-hydroxyethyl: N#CCCCCCCO; [CH2]CCC#N + [CH2]CCO; 90.2
acetoxy: CC(=O)OCCCCC#N; [CH2]OC(C)=O + [CH2]CCC#N; 90.3
fluoromethyl: N#CCCCCCF; [CH2]CCC#N + [CH2]CF; 90.5
propargyl: C#CCCCCCC#N; C#CC[CH2] + [CH2]CCC#N; 90.6
nitro: N#CCCCC[N+](=O)[O-]; [CH2]CCC#N + [CH2][N+](=O)[O-]; 91.1
fluoro: N#CCCCCF; [CH2]CCC#N + [CH2]F; 92.4

## Deprotonation enthalpy

substituent: molecule; product; deprotonation enthalpy (kcal/mol)
nitro: O=[N+]([O-])CNc1cccc(Br)c1; O=[N+]([O-])[CH-]Nc1cccc(Br)c1; 343.9
formyl: O=CCNc1cccc(Br)c1; O=C[CH-]Nc1cccc(Br)c1; 347.4
acetyl: CC(=O)CNc1cccc(Br)c1; CC(=O)[CH-]Nc1cccc(Br)c1; 350.3
carboxy: O=C(O)CNc1cccc(Br)c1; O=C(O)[CH-]Nc1cccc(Br)c1; 354.3
methylsulfonyl: CS(=O)(=O)CNc1cccc(Br)c1; CS(=O)(=O)[CH-]Nc1cccc(Br)c1; 355.3
methoxycarbonyl: COC(=O)CNc1cccc(Br)c1; COC(=O)[CH-]Nc1cccc(Br)c1; 357.5
cyano: N#CCNc1cccc(Br)c1; N#C[CH-]Nc1cccc(Br)c1; 358.0
carbamoyl: NC(=O)CNc1cccc(Br)c1; NC(=O)[CH-]Nc1cccc(Br)c1; 362.1

## Proton affinity

substituent: molecule; product; proton affinity (kcal/mol)
H: 2-carboxymethylpyridine, O=C(O)Cc1ccccn1; O=C(O)Cc1cccc[nH+]1; 228.5
acetoxy: CC(=O)Oc1cccnc1CC(=O)O; CC(=O)Oc1ccc[nH+]c1CC(=O)O; 229.3
carboxymethyl: O=C(O)Cc1cccnc1CC(=O)O; O=C(O)Cc1ccc[nH+]c1CC(=O)O; 231.4
methyl: Cc1cccnc1CC(=O)O; Cc1ccc[nH+]c1CC(=O)O; 231.6
benzyl: O=C(O)Cc1ncccc1Cc1ccccc1; O=C(O)Cc1[nH+]cccc1Cc1ccccc1; 233.6
4-methoxyphenyl: COc1ccc(-c2cccnc2CC(=O)O)cc1; COc1ccc(-c2ccc[nH+]c2CC(=O)O)cc1; 233.7